# Reaction enthalpies from bond strengths (calculated, isolated molecules, 298.15 K, bond dissociation enthalpies in kcal/mol, from a machine-learned potential, ±0.6 kcal/mol)

O=CC(=O)CCC(=O)Cc1ccccc1 + C → CC(=O)C=O + CCC(=O)Cc1ccccc1: ΔH 3.8 kcal/mol
  broken: C-C in O=CC(=O)CCC(=O)Cc1ccccc1 85.3, C-H in C 104.7
  formed: C-C in CC(=O)C=O 84.5, C-H in CCC(=O)Cc1ccccc1 101.7